**Bond dissociation enthalpies, calculated (isolated molecules, 298.15 K, machine-learned potential, ±2 kJ/mol)**

**CCn1nnc(Br)n1**

bond	radicals formed	bond dissociation enthalpy (kJ/mol)
C-H	[CH2]Cn1nnc(Br)n1 + hydrogen atom, [H]	433.2
C-N	ethyl radical, [CH2]C + BrC1=N[N]N=N1	413.1
C-H	C[CH]n1nnc(Br)n1 + hydrogen atom, [H]	391.0
C-C	methyl radical, [CH3] + [CH2]n1nnc(Br)n1	362.1
C-Br	CCn1n[c]nn1 + bromine atom, [Br]	359.9

**C=CC1CC(C(C)C)CCC1OC(C)=O**

bond	radicals formed	bond dissociation enthalpy (kJ/mol)
C-H	[CH]=CC1CC(C(C)C)CCC1OC(C)=O + hydrogen atom, [H]	465.6
C-H	C=[C]C1CC(C(C)C)CCC1OC(C)=O + hydrogen atom, [H]	454.6
C-H	[CH2]C(C)C1CCC(OC(C)=O)C(C=C)C1 + hydrogen atom, [H]	424.1
C-O	C=CC1CC(C(C)C)CCC1[O] + acetyl radical, C[C]=O	423.2
C-C	vinyl radical, [CH]=C + CC(=O)OC1[CH]CC(C(C)C)CC1	421.8
C-H	C=CC1CC(C(C)C)C[CH]C1OC(C)=O + hydrogen atom, [H]	419.4
C-H	C=CC1[CH]C(C(C)C)CCC1OC(C)=O + hydrogen atom, [H]	418.8
C-H	C=CC1CC(C(C)C)CC[C]1OC(C)=O + hydrogen atom, [H]	418.0
C-H	[CH2]C(=O)OC1CCC(C(C)C)CC1C=C + hydrogen atom, [H]	415.2
C-H	C=CC1CC(C(C)C)[CH]CC1OC(C)=O + hydrogen atom, [H]	413.7
C-H	C=CC1C[C](C(C)C)CCC1OC(C)=O + hydrogen atom, [H]	406.3
C-H	C=CC1CC([C](C)C)CCC1OC(C)=O + hydrogen atom, [H]	403.7
C-C	C=CC1CC(C(C)C)CCC1O[C]=O + methyl radical, [CH3]	392.1
C-O	C=CC1[CH]CCC(C(C)C)C1 + CC([O])=O	382.1
C-C	C=CC1CC([CH]C)CCC1OC(C)=O + methyl radical, [CH3]	364.6
C-C	C=CC1C[CH]CCC1OC(C)=O + isopropyl radical, C[CH]C	361.3
C-H	C=C[C]1CC(C(C)C)CCC1OC(C)=O + hydrogen atom, [H]	354.4